## Conformers (calculated, gas phase, atoms numbered as in the SMILES, hydrogens last, ±0.1 kcal/mol)

### N#Cc1ccc([C@H]2C[C@H]2O)cc1

| conformer | shape | relative energy (kcal/mol) |
| --- | --- | --- |
| 1 | C5-C6-C7-C8 -25°; C8-C9-O10-H19 143° | 0.00 |
| 2 | C5-C6-C7-C8 -135°; C8-C9-O10-H19 -75° | 1.45 |

### N#Cc1ccc([C@H]2C[C@@H]2O)cc1

| conformer | shape | relative energy (kcal/mol) |
| --- | --- | --- |
| 1 | C5-C6-C7-C8 152°; C8-C9-O10-H19 -151° | 0.00 |
| 2 | C5-C6-C7-C8 -149°; C8-C9-O10-H19 76° | 1.15 |
| 3 | C5-C6-C7-C8 45°; C8-C9-O10-H19 76° | 1.18 |

### N#Cc1ccc([C@H]2C[C@@H]2c2cccs2)cc1

| conformer | shape | relative energy (kcal/mol) |
| --- | --- | --- |
| 1 | C5-C6-C7-C8 148°; C8-C9-C10-C11 31° | 0.00 |
| 2 | C5-C6-C7-C8 -27°; C8-C9-C10-C11 28° | 0.01 |
| 3 | C5-C6-C7-C8 -133°; C8-C9-C10-C11 -102° | 1.33 |

### NC(=O)[C@H]1C[C@H]1Br

| conformer | shape | relative energy (kcal/mol) |
| --- | --- | --- |
| 1 | H8-N1-C2-O3 -11°; N1-C2-C4-C5 178° | 0.00 |
| 2 | H8-N1-C2-O3 12°; N1-C2-C4-C5 -34° | 1.21 |

### NC(=O)[C@H]1C[C@@H]1C(F)F

| conformer | shape | relative energy (kcal/mol) |
| --- | --- | --- |
| 1 | H10-N1-C2-O3 -6°; N1-C2-C4-C5 149°; C5-C6-C7-F8 -150° | 0.00 |
| 2 | H10-N1-C2-O3 172°; N1-C2-C4-C5 145°; C5-C6-C7-F8 -36° | 0.41 |
| 3 | H10-N1-C2-O3 -169°; N1-C2-C4-C5 151°; C5-C6-C7-F8 -150° | 0.89 |

### NC(=O)[C@H]1C[C@H]1C1CCC1

| conformer | shape | relative energy (kcal/mol) |
| --- | --- | --- |
| 1 | H11-N1-C2-O3 -169°; N1-C2-C4-C5 164°; C5-C6-C7-C8 158° | 0.00 |
| 2 | H11-N1-C2-O3 -8°; N1-C2-C4-C5 164°; C5-C6-C7-C8 -100° | 1.14 |
| 3 | H11-N1-C2-O3 -5°; N1-C2-C4-C5 160°; C5-C6-C7-C8 -11° | 2.04 |
| 4 | H11-N1-C2-O3 -10°; N1-C2-C4-C5 18°; C5-C6-C7-C8 -94° | 2.74 |
| 5 | H11-N1-C2-O3 -171°; N1-C2-C4-C5 168°; C5-C6-C7-C8 12° | 3.20 |